Vibrations, calculated (gas phase, harmonic)

CO[C@H]1CCCCC[C@H]1C(=O)Oc1ccccc1, C15H20O3:

Harmonic vibrations (cm^-1): 24, 27, 50, 70, 76, 107, 119, 145, 182, 200, 222, 248, 275, 298, 315, 350, 376, 402, 416, 419, 502, 515, 520, 583, 620, 628, 695, 703, 746, 751, 777, 816, 836, 843, 857, 873, 906, 920, 939, 977, 982, 995, 1002, 1021, 1033, 1037, 1045, 1072, 1084, 1094, 1140, 1144, 1155, 1171, 1182, 1183, 1193, 1196, 1216, 1238, 1241, 1260, 1277, 1311, 1318, 1325, 1347, 1349, 1368, 1373, 1385, 1394, 1401, 1414, 1417, 1477, 1489, 1490, 1493, 1494, 1503, 1511, 1514, 1521, 1529, 1644, 1648, 1822, 3000, 3006, 3020, 3029, 3031, 3038, 3045, 3056, 3061, 3063, 3076, 3080, 3090, 3104, 3135, 3185, 3194, 3204, 3211, 3214
Zero-point energy: 205.4 kcal/mol
Entropy at 298.15 K (vibrations below 60 cm^-1 counted as 60): 550.0 J/(mol K)
Rotational constants (GHz): 1.023, 0.217, 0.199

CO[C@H]1CCCCC[C@@H]1C(=O)Oc1ccccc1, C15H20O3:

Harmonic vibrations (cm^-1): 8, 24, 44, 56, 71, 99, 120, 161, 166, 213, 225, 243, 278, 306, 327, 347, 408, 412, 418, 446, 479, 502, 519, 534, 602, 623, 687, 702, 741, 766, 810, 828, 834, 841, 854, 880, 902, 927, 950, 981, 982, 1002, 1005, 1013, 1021, 1042, 1044, 1074, 1093, 1118, 1139, 1147, 1160, 1172, 1178, 1186, 1187, 1201, 1209, 1236, 1237, 1262, 1271, 1302, 1320, 1321, 1346, 1347, 1363, 1375, 1395, 1400, 1402, 1413, 1438, 1481, 1489, 1490, 1490, 1495, 1504, 1505, 1513, 1517, 1529, 1645, 1648, 1806, 3000, 3013, 3016, 3018, 3031, 3034, 3041, 3060, 3066, 3072, 3076, 3079, 3081, 3086, 3137, 3185, 3194, 3203, 3209, 3214
Zero-point energy: 205.4 kcal/mol
Entropy at 298.15 K (vibrations below 60 cm^-1 counted as 60): 552.0 J/(mol K)
Rotational constants (GHz): 0.859, 0.223, 0.189

c1n[nH]nc1O[C@H]1CC[C@H]2CCN[C@H]3CC[C@]23C1, C13H20N4O:

Harmonic vibrations (cm^-1): 39, 52, 53, 126, 175, 177, 218, 229, 270, 301, 318, 347, 350, 376, 394, 421, 443, 459, 480, 508, 554, 569, 621, 635, 698, 724, 742, 771, 799, 818, 834, 843, 856, 889, 902, 914, 930, 944, 976, 978, 988, 1009, 1023, 1032, 1041, 1058, 1064, 1076, 1111, 1133, 1155, 1162, 1169, 1187, 1193, 1198, 1215, 1225, 1238, 1244, 1259, 1262, 1264, 1288, 1299, 1324, 1327, 1344, 1360, 1371, 1376, 1379, 1381, 1397, 1400, 1410, 1417, 1437, 1476, 1486, 1489, 1490, 1498, 1504, 1514, 1517, 1521, 1590, 2995, 3010, 3025, 3029, 3033, 3040, 3044, 3051, 3059, 3069, 3077, 3079, 3095, 3098, 3108, 3121, 3139, 3291, 3498, 3698
Zero-point energy: 209.0 kcal/mol
Entropy at 298.15 K (vibrations below 60 cm^-1 counted as 60): 500.1 J/(mol K)
Rotational constants (GHz): 0.811, 0.265, 0.234

c1n[nH]nc1O[C@H]1CC[C@H]2CCN[C@H]3CC[C@@]23C1, C13H20N4O:

Harmonic vibrations (cm^-1): 34, 46, 59, 137, 157, 179, 184, 240, 255, 286, 334, 348, 367, 383, 407, 426, 444, 457, 475, 500, 508, 593, 629, 687, 698, 722, 726, 736, 785, 832, 841, 849, 859, 894, 898, 912, 930, 951, 964, 968, 980, 985, 1008, 1011, 1034, 1045, 1084, 1100, 1110, 1138, 1144, 1154, 1161, 1180, 1182, 1200, 1210, 1216, 1237, 1250, 1260, 1261, 1270, 1275, 1298, 1324, 1334, 1347, 1351, 1363, 1377, 1383, 1386, 1392, 1396, 1400, 1413, 1435, 1477, 1484, 1486, 1488, 1496, 1498, 1509, 1516, 1517, 1591, 2947, 3016, 3018, 3020, 3029, 3029, 3033, 3062, 3064, 3065, 3073, 3074, 3086, 3093, 3094, 3123, 3148, 3288, 3521, 3696
Zero-point energy: 208.6 kcal/mol
Entropy at 298.15 K (vibrations below 60 cm^-1 counted as 60): 500.6 J/(mol K)
Rotational constants (GHz): 0.904, 0.274, 0.237

c1n[nH]nc1O[C@H]1CC[C@H]2CCN[C@@H]3CC[C@]23C1, C13H20N4O:

Harmonic vibrations (cm^-1): 38, 47, 52, 118, 135, 188, 201, 231, 264, 289, 306, 310, 364, 373, 400, 409, 418, 460, 482, 487, 563, 579, 603, 641, 697, 724, 728, 762, 776, 804, 832, 834, 847, 895, 906, 916, 936, 960, 977, 978, 993, 1005, 1023, 1038, 1053, 1066, 1069, 1095, 1107, 1132, 1149, 1162, 1173, 1180, 1197, 1199, 1204, 1230, 1234, 1245, 1256, 1260, 1265, 1290, 1295, 1327, 1331, 1338, 1351, 1367, 1377, 1379, 1396, 1400, 1403, 1413, 1429, 1437, 1480, 1484, 1489, 1492, 1494, 1507, 1511, 1517, 1517, 1591, 2940, 3005, 3022, 3027, 3033, 3037, 3039, 3047, 3055, 3070, 3071, 3079, 3083, 3088, 3097, 3109, 3129, 3290, 3542, 3700
Zero-point energy: 208.6 kcal/mol
Entropy at 298.15 K (vibrations below 60 cm^-1 counted as 60): 505.1 J/(mol K)
Rotational constants (GHz): 0.901, 0.237, 0.216

c1n[nH]nc1O[C@H]1CC[C@@H]2CCN[C@H]3CC[C@]23C1, C13H20N4O:

Harmonic vibrations (cm^-1): 37, 47, 54, 124, 140, 177, 204, 232, 266, 286, 297, 320, 357, 382, 405, 421, 462, 478, 489, 504, 570, 574, 612, 628, 697, 718, 724, 768, 818, 821, 834, 840, 849, 862, 898, 915, 936, 952, 962, 979, 989, 995, 1011, 1035, 1046, 1059, 1075, 1112, 1114, 1120, 1146, 1161, 1168, 1184, 1198, 1201, 1203, 1218, 1227, 1248, 1256, 1261, 1272, 1282, 1293, 1327, 1337, 1340, 1350, 1354, 1379, 1381, 1388, 1400, 1403, 1433, 1435, 1441, 1488, 1495, 1499, 1502, 1509, 1511, 1516, 1518, 1554, 1590, 2947, 3023, 3029, 3030, 3036, 3036, 3044, 3062, 3068, 3072, 3076, 3082, 3092, 3095, 3106, 3132, 3145, 3290, 3504, 3699
Zero-point energy: 209.0 kcal/mol
Entropy at 298.15 K (vibrations below 60 cm^-1 counted as 60): 503.2 J/(mol K)
Rotational constants (GHz): 0.901, 0.245, 0.217